Geometry (computed, isolated molecules, Å, at the energy minimum)

O=S(=O)(c1cccnc1)c1nnc[nH]1, C7H6N4O2S

Rotational constants (GHz): 1.136, 0.463, 0.424

20
O=S(=O)(c1cccnc1)c1nnc[nH]1
O -0.1909 -2.0781 1.5951
S 0.3925 -1.4446 0.4607
O 1.5709 -1.9618 -0.1720
C 0.6403 0.2467 0.8401
C -0.1948 0.8754 1.7566
C 0.0486 2.2129 2.0207
C 1.1000 2.8439 1.3611
N 1.9042 2.2412 0.4813
C 1.6701 0.9534 0.2273
C -0.7989 -1.3975 -0.8349
N -2.0006 -0.8897 -0.7861
N -2.5600 -1.0799 -2.0301
C -1.6668 -1.6944 -2.7675
N -0.5296 -1.9125 -2.0615
H -0.9915 0.3262 2.2366
H -0.5586 2.7612 2.7248
H 1.3099 3.8883 1.5501
H 2.3278 0.4594 -0.4750
H -1.8020 -1.9911 -3.7916
H 0.3294 -2.3591 -2.3357

CC(=O)CC(=O)C[C@H](O)[C@H]1CO1, C8H12O4

Rotational constants (GHz): 1.512, 0.635, 0.570

24
CC(=O)CC(=O)C[C@H](O)[C@H]1CO1
C -1.3142 -2.8087 -1.5704
C -0.2152 -2.1059 -0.8297
O 0.3326 -2.5829 0.1399
C 0.1854 -0.7289 -1.3228
C -0.7096 0.3396 -0.7200
O -1.8082 0.0794 -0.2793
C -0.1650 1.7500 -0.6757
C 0.7933 1.9682 0.4959
O 1.9956 1.2754 0.2393
C 0.1949 1.5258 1.8113
C 0.3437 0.1586 2.2968
O 1.1658 1.2256 2.8155
H -1.5518 -3.7496 -1.0848
H -2.1910 -2.1619 -1.5946
H -1.0045 -2.9884 -2.6009
H 1.2168 -0.5189 -1.0476
H 0.0920 -0.6494 -2.4095
H -1.0129 2.4257 -0.5729
H 0.3737 1.9826 -1.5948
H 0.9939 3.0435 0.5623
H 2.4517 1.2111 1.0874
H -0.6500 2.1091 2.1594
H -0.3845 -0.2255 2.9973
H 0.8677 -0.5747 1.6981

CN(C)c1cscc1C(=O)O, C7H9NO2S

Rotational constants (GHz): 1.091, 1.021, 0.579

20
CN(C)c1cscc1C(=O)O
C -0.5612 1.1537 -1.4195
N -0.2451 -0.1892 -0.9174
C -1.1299 -1.1825 -1.5135
C -0.2341 -0.2185 0.5085
C -1.2735 -0.5793 1.3223
S -0.8459 -0.4523 2.9747
C 0.7214 0.0922 2.6014
C 0.9303 0.1617 1.2516
C 2.2675 0.5050 0.6915
O 3.1643 0.9341 1.3677
O 2.4155 0.2779 -0.6198
H -1.5887 1.4391 -1.1699
H -0.4392 1.1638 -2.5009
H 0.1219 1.8788 -0.9838
H -0.9770 -1.1846 -2.5908
H -0.8901 -2.1662 -1.1187
H -2.1866 -0.9661 -1.3187
H -2.2592 -0.9063 1.0393
H 1.4449 0.3083 3.3690
H 1.5647 -0.0695 -0.9729

CC(=O)Nc1c[nH]c(NC(C)=O)n1, C7H10N4O2

Rotational constants (GHz): 3.389, 0.318, 0.292

23
CC(=O)Nc1c[nH]c(NC(C)=O)n1
C -4.5322 1.4290 -0.7883
C -3.1747 0.9139 -1.1967
O -2.8756 0.7046 -2.3580
N -2.2965 0.7189 -0.1732
C -0.9865 0.2780 -0.3332
C -0.3005 -0.0680 -1.4628
N 0.9561 -0.4311 -1.0000
C 0.9394 -0.2819 0.3345
N 2.0258 -0.5475 1.1563
C 3.2409 -0.9959 0.7275
C 4.2670 -1.2121 1.8068
O 3.4778 -1.2077 -0.4506
N -0.2125 0.1452 0.7949
H -4.5872 2.4905 -1.0240
H -4.7373 1.2928 0.2715
H -5.2867 0.9145 -1.3760
H -2.5789 0.9011 0.7729
H -0.5823 -0.0887 -2.4952
H 1.7659 -0.7505 -1.5068
H 1.8642 -0.3830 2.1338
H 3.9019 -0.9601 2.7992
H 4.5715 -2.2560 1.7891
H 5.1403 -0.6061 1.5783

NCc1nc(C2CC2)cc(C(F)(F)F)n1, C9H10F3N3

Rotational constants (GHz): 0.772, 0.424, 0.295

25
NCc1nc(C2CC2)cc(C(F)(F)F)n1
N -3.0159 1.9428 -1.1957
C -2.3123 0.6799 -1.2646
C -0.9798 0.6033 -0.5536
N -0.5085 -0.6261 -0.3157
C 0.6773 -0.7299 0.2840
C 1.1990 -2.0781 0.5595
C 0.8628 -3.1963 -0.4014
C 0.2176 -3.1654 0.9391
C 1.4003 0.4123 0.6479
C 0.8167 1.6229 0.3500
C 1.4898 2.9338 0.6888
F 0.7523 3.6469 1.5394
F 1.6815 3.6734 -0.4018
F 2.6832 2.7351 1.2578
N -0.3690 1.7442 -0.2480
H -3.2788 2.1351 -0.2377
H -2.3890 2.6924 -1.4589
H -2.1281 0.4315 -2.3126
H -2.9427 -0.1170 -0.8739
H 2.1708 -2.1061 1.0293
H 0.2535 -2.9172 -1.2470
H 1.6352 -3.9259 -0.5861
H 0.5415 -3.8723 1.6867
H -0.8179 -2.8646 0.9805
H 2.3604 0.3455 1.1343

C#C[C@H](C(=O)[C@H]1C[C@H]2CC[C@H]3CCCC[C@@H]3[C@@H]2N1)c1c[nH]cc1Cl, C20H25ClN2O

Rotational constants (GHz): 0.491, 0.105, 0.097

49
C#C[C@H](C(=O)[C@H]1C[C@H]2CC[C@H]3CCCC[C@@H]3[C@@H]2N1)c1c[nH]cc1Cl
C 2.9986 0.4131 -4.4399
C 2.9065 -0.2502 -3.4380
C 2.7969 -1.0176 -2.1969
C 2.1303 -0.1122 -1.1334
O 2.7611 0.3630 -0.2228
C 0.6473 0.1365 -1.3263
C -0.1568 -1.1751 -1.1133
C -1.3284 -0.7172 -0.2551
C -2.0270 -1.7649 0.6036
C -2.7544 -1.0979 1.7947
C -3.0323 0.3763 1.5199
C -3.9442 1.0459 2.5382
C -4.2320 2.4865 2.1202
C -2.9469 3.2772 1.8857
C -2.0014 2.5715 0.9147
C -1.7134 1.1612 1.4156
C -0.6815 0.3523 0.6067
N 0.1076 1.1056 -0.3708
C 4.1127 -1.5493 -1.7338
C 5.3689 -1.2001 -2.1616
N 6.2802 -1.9087 -1.4299
C 5.6405 -2.7159 -0.5291
C 4.2977 -2.5056 -0.7017
Cl 3.0335 -3.2663 0.1748
H 3.0730 0.9884 -5.3292
H 2.1112 -1.8526 -2.3734
H 0.5152 0.4972 -2.3502
H 0.4392 -1.9022 -0.5555
H -0.4522 -1.6337 -2.0557
H -2.0557 -0.2198 -0.9029
H -1.2898 -2.4818 0.9721
H -2.7366 -2.3281 -0.0045
H -2.1408 -1.1710 2.6971
H -3.6862 -1.6233 2.0104
H -3.5380 0.4479 0.5484
H -3.4611 1.0315 3.5210
H -4.8782 0.4870 2.6337
H -4.8476 2.9855 2.8705
H -4.8142 2.4708 1.1938
H -3.1870 4.2769 1.5196
H -2.4304 3.4084 2.8417
H -1.0765 3.1387 0.8092
H -2.4470 2.5223 -0.0828
H -1.3271 1.2567 2.4384
H -0.0248 -0.1705 1.3200
H 0.8806 1.5833 0.0779
H 5.6674 -0.5066 -2.9265
H 7.2739 -1.8505 -1.5399
H 6.1690 -3.3628 0.1455